Calculated electron affinities of radicals (isolated molecules, 298.15 K, from a machine-learned potential, ±2 kJ/mol)

radical,anion,electron affinity (kJ/mol)
CS(=O)(=O)CC(=O)N[CH]C(N)=O,CS(=O)(=O)CC(=O)N[CH-]C(N)=O,190.8
[CH2]S(=O)(=O)CC(=O)NCC(N)=O,[CH2-]S(=O)(=O)CC(=O)NCC(N)=O,278.0
CS(=O)(=O)[CH]C(=O)NCC(N)=O,CS(=O)(=O)[CH-]C(=O)NCC(N)=O,333.1
CS(=O)(=O)CC(=O)NCC([NH])=O,CS(=O)(=O)CC(=O)NCC([NH-])=O,343.5
CS(=O)(=O)CC(=O)[N]CC(N)=O,CS(=O)(=O)CC(=O)[N-]CC(N)=O,370.7
C=CCOP([O])(=O)OC,C=CCOP(=O)([O-])OC,414.5